**Proton affinities of COCN=CC=CN, calculated (gas phase, 298.15 K, machine-learned potential, ±0.02 eV)**

ion formed: atom; proton affinity (eV)
- COC[NH+]=CC=CN: N; 10.289
- COCN=CC=C[NH3+]: N; 9.335
- C[OH+]CN=CC=CN: O; 8.801